One bond to hydrogen stretched or pressed, computed positions (Å) and forces (eV/Å, ±0.009). Atoms in the order of the SMILES, hydrogens last

molecule                        bond     relaxed length (Å)  length (Å)  force on H, away from its neighbour (eV/Å)  energy above the relaxed shape (eV)
C=C(C)CN(C)C(=O)Cc1ccc(C#N)cc1  C12–H31  1.080               0.951       6.700                                       0.381

C=C(C)CN(C)C(=O)Cc1ccc(C#N)cc1

atom x y z Fx Fy Fz
C1 0.336 3.000 1.683 -0.003 0.011 -0.025
C2 -0.048 1.778 2.047 0.004 -0.013 0.012
C3 0.211 1.210 3.410 -0.017 0.035 0.011
C4 -0.772 0.839 1.113 0.007 -0.003 0.009
N5 -1.140 1.397 -0.168 0.012 -0.010 -0.010
C6 -2.421 2.074 -0.239 -0.027 0.003 0.006
C7 -0.344 1.353 -1.269 -0.007 0.008 -0.004
O8 -0.686 1.817 -2.348 0.004 -0.006 0.005
C9 1.004 0.665 -1.124 -0.014 0.010 0.013
C10 0.887 -0.834 -1.249 0.009 0.009 0.009
C11 1.614 -1.674 -0.407 -0.063 0.024 -0.085
C12 1.526 -3.055 -0.527 -3.409 3.891 -3.936
C13 0.697 -3.609 -1.502 -0.033 0.102 -0.046
C14 0.598 -5.034 -1.632 0.005 0.022 0.006
N15 0.519 -6.184 -1.736 -0.003 -0.021 0.001
C16 -0.037 -2.777 -2.351 -0.025 -0.021 -0.021
C17 0.061 -1.400 -2.223 0.036 -0.024 0.033
H18 0.134 3.383 0.691 0.002 -0.003 0.015
H19 0.858 3.646 2.374 -0.001 -0.001 -0.001
H20 0.760 1.912 4.033 -0.008 -0.013 -0.010
H21 0.785 0.284 3.343 0.011 -0.018 0.000
H22 -0.728 0.965 3.911 0.012 -0.001 -0.003
H23 -1.690 0.500 1.601 -0.003 0.000 0.002
H24 -0.172 -0.063 0.973 -0.002 0.007 -0.002
H25 -2.496 2.805 0.567 0.003 -0.007 -0.011
H26 -2.493 2.574 -1.198 -0.001 -0.003 0.007
H27 -3.238 1.356 -0.144 0.015 0.015 -0.002
H28 1.613 1.054 -1.937 0.006 0.006 -0.011
H29 1.488 0.929 -0.184 0.000 -0.003 0.001
H30 2.258 -1.244 0.349 -0.005 -0.012 -0.001
H31 2.024 -3.624 0.049 3.512 -4.007 4.062
H32 -0.677 -3.214 -3.104 0.004 0.005 -0.001
H33 -0.502 -0.753 -2.881 -0.017 0.018 -0.022